Heats of reaction (calculated, gas phase, 298.15 K, ±3 kJ/mol)

{"reaction": "O=C(O)CC=CC[N+](=O)[O-] + C -> CC(=O)O + CC=CC[N+](=O)[O-]", "type": "exchange of groups with methane", "reaction_enthalpy_kj_per_mol": 3, "gibbs_energy_of_reaction_kj_per_mol": -8}
{"reaction": "O=C(O)CC=CC[N+](=O)[O-] + Br -> O=C(O)CC(Br)CC[N+](=O)[O-]", "type": "addition of hydrogen bromide to the C=C bond", "reaction_enthalpy_kj_per_mol": -75, "gibbs_energy_of_reaction_kj_per_mol": -24}
{"reaction": "O=C(O)CC=CC[N+](=O)[O-] + Br -> O=C(O)CCC(Br)C[N+](=O)[O-]", "type": "addition of hydrogen bromide to the C=C bond", "reaction_enthalpy_kj_per_mol": -74, "gibbs_energy_of_reaction_kj_per_mol": -25}
{"reaction": "O=C(O)CC=CC[N+](=O)[O-] + CO -> COC(=O)CC=CC[N+](=O)[O-] + O", "type": "esterification with methanol", "reaction_enthalpy_kj_per_mol": -21, "gibbs_energy_of_reaction_kj_per_mol": -16}